Conformers, calculated (gas phase, atoms numbered as in the SMILES, hydrogens last, machine-learned potential, ±0.1 kcal/mol)

CCN[C@@H]1[C@H]2S[C@@](N)(OC)S[C@@H]2SC[C@@H]1[N+](=O)[O-]:

| conformer | shape | relative energy (kcal/mol) |
| --- | --- | --- |
| 1 | C1-C2-N3-C4 -78°; C2-N3-C4-C5 -98°; S6-C7-N8-H27 -60°; S6-C7-O9-C10 -178°; C14-C15-N16-O17 -117°; N3 on C4 equatorial; S6 on C5 equatorial; S11 on C12 equatorial; N16 on C15 axial | 0.00 |
| 2 | C1-C2-N3-C4 174°; C2-N3-C4-C5 -155°; S6-C7-N8-H27 74°; S6-C7-O9-C10 55°; C14-C15-N16-O17 100°; N3 on C4 equatorial; S6 on C5 equatorial; S11 on C12 equatorial; N16 on C15 axial | 0.31 |
| 3 | C1-C2-N3-C4 173°; C2-N3-C4-C5 -159°; S6-C7-N8-H27 -58°; S6-C7-O9-C10 -178°; C14-C15-N16-O17 -73°; N3 on C4 equatorial; S6 on C5 equatorial; S11 on C12 equatorial; N16 on C15 axial | 0.83 |
| 4 | C1-C2-N3-C4 71°; C2-N3-C4-C5 -132°; S6-C7-N8-H27 74°; S6-C7-O9-C10 54°; C14-C15-N16-O17 76°; N3 on C4 equatorial; S6 on C5 equatorial; S11 on C12 equatorial; N16 on C15 axial | 0.99 |
| 5 | C1-C2-N3-C4 62°; C2-N3-C4-C5 -159°; S6-C7-N8-H27 -59°; S6-C7-O9-C10 -178°; C14-C15-N16-O17 102°; N3 on C4 equatorial; S6 on C5 equatorial; S11 on C12 equatorial; N16 on C15 axial | 2.01 |

CC(=O)OCC(=O)[C@@H](O)CCl:

| conformer | shape | relative energy (kcal/mol) |
| --- | --- | --- |
| 1 | C1-C2-O4-C5 -175°; C2-O4-C5-C6 68°; O4-C5-C6-O7 15°; C5-C6-C8-O9 -20°; C6-C8-O9-H18 169° | 0.00 |
| 2 | C1-C2-O4-C5 -176°; C2-O4-C5-C6 69°; O4-C5-C6-O7 17°; C5-C6-C8-O9 -174°; C6-C8-O9-H18 -4°; hydrogen bond O9-H···O7 2.02 Å | 0.25 |
| 3 | C1-C2-O4-C5 178°; C2-O4-C5-C6 -67°; O4-C5-C6-O7 -18°; C5-C6-C8-O9 172°; C6-C8-O9-H18 6°; hydrogen bond O9-H···O7 1.96 Å | 0.41 |
| 4 | C1-C2-O4-C5 -177°; C2-O4-C5-C6 -71°; O4-C5-C6-O7 158°; C5-C6-C8-O9 -178°; C6-C8-O9-H18 5°; hydrogen bond O9-H···O7 2.00 Å | 0.61 |
| 5 | C1-C2-O4-C5 179°; C2-O4-C5-C6 174°; O4-C5-C6-O7 153°; C5-C6-C8-O9 -179°; C6-C8-O9-H18 6°; hydrogen bond O9-H···O7 2.00 Å | 1.28 |

C=CCOC(=O)NCO:

| conformer | shape | relative energy (kcal/mol) |
| --- | --- | --- |
| 1 | C1-C2-C3-O4 -116°; C2-C3-O4-C5 -80°; C3-O4-C5-O6 0°; O4-C5-N7-C8 171°; C5-N7-C8-O9 -64° | 0.00 |
| 2 | C1-C2-C3-O4 124°; C2-C3-O4-C5 180°; C3-O4-C5-O6 -1°; O4-C5-N7-C8 -170°; C5-N7-C8-O9 64° | 0.30 |
| 3 | C1-C2-C3-O4 118°; C2-C3-O4-C5 -85°; C3-O4-C5-O6 -5°; O4-C5-N7-C8 170°; C5-N7-C8-O9 -64° | 0.31 |
| 4 | C1-C2-C3-O4 126°; C2-C3-O4-C5 172°; C3-O4-C5-O6 0°; O4-C5-N7-C8 170°; C5-N7-C8-O9 -64° | 0.32 |
| 5 | C1-C2-C3-O4 0°; C2-C3-O4-C5 179°; C3-O4-C5-O6 1°; O4-C5-N7-C8 171°; C5-N7-C8-O9 -64° | 0.39 |

O=C(Nc1ccc2cccnc2c1)[C@@H]1OC[C@@H]2COC[C@@H](O)[C@@H]21:

| conformer | shape | relative energy (kcal/mol) |
| --- | --- | --- |
| 1 | O1-C2-N3-C4 -1°; C2-N3-C4-C5 179°; O1-C2-C14-O15 177°; C20-C21-O22-H40 177°; C16 on C17 axial; O22 on C21 equatorial; C14 on C23 equatorial; hydrogen bond N3-H···O15 2.01 Å; hydrogen bond O22-H···O1 1.89 Å | 0.00 |
| 2 | O1-C2-N3-C4 -2°; C2-N3-C4-C5 -12°; O1-C2-C14-O15 -162°; C20-C21-O22-H40 -81°; C16 on C17 axial; O22 on C21 equatorial; C14 on C23 equatorial; hydrogen bond N3-H···O15 2.06 Å | 3.38 |
| 3 | O1-C2-N3-C4 0°; C2-N3-C4-C5 -12°; O1-C2-C14-O15 179°; C20-C21-O22-H40 -168°; hydrogen bond N3-H···O15 2.01 Å; hydrogen bond O22-H···O1 1.84 Å | 4.39 |
| 4 | O1-C2-N3-C4 -8°; C2-N3-C4-C5 -165°; O1-C2-C14-O15 -168°; C20-C21-O22-H40 -70°; hydrogen bond N3-H···O15 2.05 Å | 5.44 |

O=C(Nc1ccc2cccnc2c1)[C@@H]1OC[C@@H]2COC[C@H](O)[C@@H]21:

| conformer | shape | relative energy (kcal/mol) |
| --- | --- | --- |
| 1 | O1-C2-N3-C4 -7°; C2-N3-C4-C5 10°; O1-C2-C14-O15 177°; C20-C21-O22-H40 -33°; C16 on C17 axial; O22 on C21 axial; C14 on C23 equatorial; hydrogen bond N3-H···O15 2.05 Å; hydrogen bond O22-H···O19 2.27 Å | 0.00 |
| 2 | O1-C2-N3-C4 -7°; C2-N3-C4-C5 3°; O1-C2-C14-O15 177°; C20-C21-O22-H40 -33°; C16 on C17 axial; O22 on C21 axial; C14 on C23 equatorial; hydrogen bond N3-H···O15 2.04 Å; hydrogen bond O22-H···O19 2.27 Å | 0.07 |
| 3 | O1-C2-N3-C4 -6°; C2-N3-C4-C5 -174°; O1-C2-C14-O15 177°; C20-C21-O22-H40 -34°; C16 on C17 axial; O22 on C21 axial; C14 on C23 equatorial; hydrogen bond N3-H···O15 2.06 Å; hydrogen bond O22-H···O19 2.27 Å | 0.48 |

O=C(Nc1ccc2cccnc2c1)[C@@H]1OC[C@@H]2COC[C@H](O)[C@H]21:

| conformer | shape | relative energy (kcal/mol) |
| --- | --- | --- |
| 1 | O1-C2-N3-C4 -2°; C2-N3-C4-C5 -3°; O1-C2-C14-O15 179°; C20-C21-O22-H40 -157°; C16 on C17 equatorial; O22 on C21 equatorial; C14 on C23 equatorial; hydrogen bond N3-H···O15 2.03 Å; hydrogen bond O22-H···O1 1.90 Å | 0.00 |
| 2 | O1-C2-N3-C4 -1°; C2-N3-C4-C5 179°; O1-C2-C14-O15 179°; C20-C21-O22-H40 -159°; C16 on C17 equatorial; O22 on C21 equatorial; C14 on C23 equatorial; hydrogen bond N3-H···O15 2.04 Å; hydrogen bond O22-H···O1 1.90 Å | 0.57 |
| 3 | O1-C2-N3-C4 1°; C2-N3-C4-C5 -180°; O1-C2-C14-O15 179°; C20-C21-O22-H40 -161°; C16 on C17 equatorial; O22 on C21 equatorial; C14 on C23 equatorial; hydrogen bond N3-H···O15 2.04 Å; hydrogen bond O22-H···O1 1.90 Å | 0.58 |
| 4 | O1-C2-N3-C4 -1°; C2-N3-C4-C5 3°; O1-C2-C14-O15 178°; C20-C21-O22-H40 -167°; hydrogen bond N3-H···O15 2.04 Å; hydrogen bond O22-H···O1 1.97 Å | 4.64 |
| 5 | O1-C2-N3-C4 0°; C2-N3-C4-C5 176°; O1-C2-C14-O15 177°; C20-C21-O22-H40 -166°; hydrogen bond N3-H···O15 2.06 Å; hydrogen bond O22-H···O1 1.97 Å | 5.25 |